## Vibrations, calculated (isolated molecules, harmonic)

### C/C(=N/OC=O)[C@@]1(F)[C@H](C=O)[C@H]1S(C)(=O)=O, C8H10FNO5S

Frequencies (harmonic, cm-1): 22, 60, 70, 90, 96, 123, 130, 152, 161, 177, 191, 211, 226, 243, 268, 287, 300, 322, 352, 357, 432, 498, 514, 534, 566, 638, 663, 690, 716, 782, 847, 892, 954, 966, 975, 987, 998, 1018, 1038, 1051, 1059, 1068, 1085, 1122, 1166, 1185, 1233, 1295, 1349, 1357, 1374, 1378, 1415, 1418, 1453, 1459, 1464, 1480, 1495, 1695, 1774, 1832, 2976, 3049, 3067, 3081, 3122, 3161, 3168, 3171, 3182, 3193
Zero-point energy: 484 kJ/mol
Entropy at 298.15 K (vibrations below 60 cm^-1 counted as 60): 550.2 J/(mol K)
Rotational constants (GHz): 0.581, 0.415, 0.336

### CC#CCNC(=O)[C@@H](N)C(C)C, C9H16N2O

Frequencies (harmonic, cm-1): 6, 10, 35, 48, 84, 142, 166, 190, 220, 238, 250, 258, 288, 295, 321, 346, 362, 409, 478, 524, 577, 615, 668, 738, 792, 819, 881, 904, 932, 976, 983, 1044, 1051, 1057, 1061, 1091, 1123, 1170, 1176, 1209, 1223, 1248, 1284, 1300, 1356, 1374, 1386, 1407, 1414, 1420, 1425, 1492, 1492, 1494, 1494, 1504, 1515, 1517, 1559, 1661, 1736, 2321, 3024, 3026, 3045, 3049, 3050, 3072, 3094, 3102, 3110, 3111, 3119, 3124, 3125, 3509, 3600, 3601
Zero-point energy: 640 kJ/mol
Entropy at 298.15 K (vibrations below 60 cm^-1 counted as 60): 507.8 J/(mol K)
Rotational constants (GHz): 1.606, 0.405, 0.380

### CS(=O)(=O)[C@@H](O)C[C@@]1(N)CN[C@@H](C=O)[C@@]1(Cl)Br, C8H14BrClN2O4S

Frequencies (harmonic, cm-1): 25, 42, 67, 92, 105, 114, 115, 177, 187, 190, 198, 213, 222, 226, 241, 278, 296, 331, 348, 358, 375, 403, 413, 428, 460, 499, 527, 568, 643, 656, 705, 738, 758, 769, 790, 807, 877, 886, 907, 921, 971, 973, 982, 1008, 1038, 1050, 1074, 1088, 1126, 1168, 1170, 1188, 1207, 1233, 1278, 1293, 1314, 1322, 1326, 1346, 1360, 1367, 1391, 1406, 1416, 1460, 1463, 1467, 1472, 1504, 1538, 1653, 1780, 2966, 2978, 3038, 3055, 3058, 3064, 3128, 3152, 3171, 3180, 3483, 3518, 3537, 3575
Zero-point energy: 624 kJ/mol
Entropy at 298.15 K (vibrations below 60 cm^-1 counted as 60): 575.6 J/(mol K)
Rotational constants (GHz): 0.566, 0.194, 0.191